**Torsional energies (computed, isolated molecules, the rest relaxed at each angle, atoms numbered as in the SMILES, hydrogens last, machine-learned potential, ±0.1 kcal/mol)**

**O=c1cc(C2CCC2)cc[nH]1**

C3-C4-C5-C6 angle (degrees)	torsional energy (kcal/mol)
-150	0.7
-120	0.0
-90	0.6
-60	0.9
-30	0.2
0	0.2
30	0.2
60	0.9
90	0.6
120	0.0
150	0.7
180	1.5

**C=C[C@@H]1CC=CC(=O)C1**

C1-C2-C3-C4 angle (degrees)	torsional energy (kcal/mol)
-150	1.0
-120	0.0
-90	0.8
-60	2.2
-30	1.5
0	0.4
30	1.3
60	2.3
90	1.5
120	0.3
150	1.3
180	2.2

**C#Cc1cc(C(F)(F)F)n[nH]1**

C4-C5-C6-F7 angle (degrees)	torsional energy (kcal/mol)
-150	0.1
-120	0.0
-90	0.1
-60	0.3
-30	0.1
0	0.0
30	0.1
60	0.3
90	0.1
120	0.0
150	0.1
180	0.3

**C#C[C@@H]1C=CCC[C@@H]1C(=O)O**

C7-C8-C9-O10 angle (degrees)	torsional energy (kcal/mol)
-150	1.3
-120	2.1
-90	3.4
-60	3.1
-30	1.2
0	0.0
30	0.9
60	3.0
90	4.1
120	3.2
150	1.7
180	1.1

**C[C@@H](Br)CCCl**

C2-C4-C5-Cl6 angle (degrees)	torsional energy (kcal/mol)
-150	2.0
-120	3.7
-90	1.8
-60	0.0
-30	3.0
0	7.3
30	7.0
60	5.0
90	4.7
120	4.5
150	2.9
180	1.0